Calculated geometry (gas phase, Å, at the energy minimum)

23
C6H6FN7O2S
C -0.62 2.39 -1.44
H -1.97 -0.02 1.52
C -0.12 0.69 0.65
N 1.59 -0.80 0.47
H -0.33 -4.23 1.35
H 0.28 -3.73 2.93
N 0.27 3.16 -2.07
N -1.37 1.72 -2.30
N 1.30 -2.90 1.29
H 2.24 -3.03 0.97
N 1.12 0.40 0.26
C 0.57 -3.99 1.92
N -0.50 -1.48 1.48
O -2.03 2.39 0.76
C 0.76 -1.70 1.08
C -0.95 -0.26 1.24
O 0.31 3.27 0.74
N 0.13 3.02 -3.40
H 0.97 3.75 -1.66
C -0.86 2.15 -3.46
S -0.67 2.32 0.32
F -1.32 1.74 -4.61
H 1.22 -4.86 1.94
SMILES: CNc1ncc(S(=O)(=O)c2nc(F)n[nH]2)nn1